**Calculated conformers (isolated molecules, atoms numbered as in the SMILES, hydrogens last, machine-learned potential, ±0.1 kcal/mol)**

C=CNNc1cnc(C)cc1C(C)C:

conformer: shape | relative energy (kcal/mol)
- 1: C1-C2-N3-N4 17°; C2-N3-N4-C5 -88°; N3-N4-C5-C6 -25°; C10-C11-C12-C13 -105° | 0.00
- 2: C1-C2-N3-N4 18°; C2-N3-N4-C5 -88°; N3-N4-C5-C6 -13°; C10-C11-C12-C13 -28° | 0.00
- 3: C1-C2-N3-N4 18°; C2-N3-N4-C5 -89°; N3-N4-C5-C6 125°; C10-C11-C12-C13 -77° | 1.21
- 4: C1-C2-N3-N4 14°; C2-N3-N4-C5 -154°; N3-N4-C5-C6 -116°; C10-C11-C12-C13 -50° | 1.62
- 5: C1-C2-N3-N4 14°; C2-N3-N4-C5 -153°; N3-N4-C5-C6 22°; C10-C11-C12-C13 -19° | 1.96

O=Cc1cnc(C(=O)O)cn1:

- 1: O1-C2-C3-C4 0°; N5-C6-C7-O8 180°; C6-C7-O9-H14 0°; hydrogen bond O9-H···N5 2.03 Å | 0.00
- 2: O1-C2-C3-C4 -1°; N5-C6-C7-O8 180°; C6-C7-O9-H14 180° | 2.23
- 3: O1-C2-C3-C4 0°; N5-C6-C7-O8 0°; C6-C7-O9-H14 -180° | 3.36
- 4: O1-C2-C3-C4 180°; N5-C6-C7-O8 179°; C6-C7-O9-H14 0°; hydrogen bond O9-H···N5 2.04 Å | 4.21
- 5: O1-C2-C3-C4 180°; N5-C6-C7-O8 180°; C6-C7-O9-H14 180° | 6.16

C#CCC(=O)C[C@H](O)CCO:

- 1: C2-C3-C4-O5 156°; C3-C4-C6-C7 -169°; C4-C6-C7-O8 -60°; C6-C7-O8-H18 63°; C6-C7-C9-C10 -179°; hydrogen bond O8-H···O5 2.05 Å; hydrogen bond O11-H···O8 1.98 Å | 0.00
- 2: C2-C3-C4-O5 -144°; C3-C4-C6-C7 161°; C4-C6-C7-O8 60°; C6-C7-O8-H18 -55°; C6-C7-C9-C10 -173°; hydrogen bond O8-H···O5 2.00 Å; hydrogen bond O11-H···O8 2.01 Å | 1.41
- 3: C2-C3-C4-O5 -119°; C3-C4-C6-C7 -166°; C4-C6-C7-O8 -62°; C6-C7-O8-H18 58°; C6-C7-C9-C10 169°; hydrogen bond O8-H···O5 2.05 Å | 1.57
- 4: C2-C3-C4-O5 -123°; C3-C4-C6-C7 100°; C4-C6-C7-O8 -59°; C6-C7-O8-H18 -166°; C6-C7-C9-C10 -170°; hydrogen bond O8-H···O11 1.95 Å | 1.68
- 5: C2-C3-C4-O5 121°; C3-C4-C6-C7 -95°; C4-C6-C7-O8 61°; C6-C7-O8-H18 -168°; C6-C7-C9-C10 -168°; hydrogen bond O8-H···O11 1.94 Å | 2.08

CC(=O)[C@H]1C[C@H]([C@H](C)c2cn[nH]c2)[C@@H](CC(=O)c2cnnnc2)S1:

- 1: C1-C2-C4-C5 161°; C5-C6-C7-C8 59°; C6-C7-C9-C10 83°; C6-C14-C15-C16 -62°; C14-C15-C16-O17 -66° | 0.00
- 2: C1-C2-C4-C5 159°; C5-C6-C7-C8 176°; C6-C7-C9-C10 -106°; C6-C14-C15-C16 -177°; C14-C15-C16-O17 52° | 0.24
- 3: C1-C2-C4-C5 170°; C5-C6-C7-C8 63°; C6-C7-C9-C10 -95°; C6-C14-C15-C16 -177°; C14-C15-C16-O17 1° | 0.60
- 4: C1-C2-C4-C5 93°; C5-C6-C7-C8 64°; C6-C7-C9-C10 -92°; C6-C14-C15-C16 -178°; C14-C15-C16-O17 72° | 1.52
- 5: C1-C2-C4-C5 169°; C5-C6-C7-C8 175°; C6-C7-C9-C10 56°; C6-C14-C15-C16 170°; C14-C15-C16-O17 -119° | 2.54

CC(=O)[C@H]1C[C@H]([C@@H](C)c2cn[nH]c2)[C@@H](CC(=O)c2cnnnc2)S1:

- 1: C1-C2-C4-C5 169°; C5-C6-C7-C8 60°; C6-C7-C9-C10 106°; C6-C14-C15-C16 49°; C14-C15-C16-O17 -93° | 0.00
- 2: C1-C2-C4-C5 -78°; C5-C6-C7-C8 49°; C6-C7-C9-C10 -69°; C6-C14-C15-C16 -69°; C14-C15-C16-O17 108° | 0.74
- 3: C1-C2-C4-C5 160°; C5-C6-C7-C8 69°; C6-C7-C9-C10 -70°; C6-C14-C15-C16 -180°; C14-C15-C16-O17 35° | 0.98
- 4: C1-C2-C4-C5 104°; C5-C6-C7-C8 59°; C6-C7-C9-C10 -74°; C6-C14-C15-C16 -172°; C14-C15-C16-O17 6° | 1.47
- 5: C1-C2-C4-C5 -167°; C5-C6-C7-C8 56°; C6-C7-C9-C10 -59°; C6-C14-C15-C16 54°; C14-C15-C16-O17 9° | 2.14

CC(=O)[C@H]1C[C@@H]([C@H](C)c2cn[nH]c2)[C@@H](CC(=O)c2cnnnc2)S1:

- 1: C1-C2-C4-C5 161°; C5-C6-C7-C8 -61°; C6-C7-C9-C10 -140°; C6-C14-C15-C16 179°; C14-C15-C16-O17 43° | 0.00
- 2: C1-C2-C4-C5 162°; C5-C6-C7-C8 -58°; C6-C7-C9-C10 -157°; C6-C14-C15-C16 -85°; C14-C15-C16-O17 122° | 0.50
- 3: C1-C2-C4-C5 -79°; C5-C6-C7-C8 -66°; C6-C7-C9-C10 -138°; C6-C14-C15-C16 -179°; C14-C15-C16-O17 -115° | 1.73
- 4: C1-C2-C4-C5 79°; C5-C6-C7-C8 -45°; C6-C7-C9-C10 -137°; C6-C14-C15-C16 -68°; C14-C15-C16-O17 -19° | 3.50